Enthalpies of isomers of C6H13ClN2, computed (isolated molecules, 298.15 K, ±1.7 kJ/mol)

isomer: enthalpy above the lowest of these (kJ/mol)
NC[C@H]1CCC[C@H](Cl)N1: 0
NCC1(Cl)CCNCC1: 24
CC(C)[C@]1(Cl)CNCN1: 39
CN(C)[C@]1(Cl)CC[C@H]1N: 107
CN(/C=C/CN)CCCl: 130
C/N=C(\CCl)CN(C)C: 141